**Bonds broken and formed (computed, gas phase, 298.15 K, bond dissociation enthalpies in kcal/mol, ±0.5 kcal/mol)**

O=C(CF)CC(F)(F)F + hydrogen, [H][H] -> hydrogen fluoride, F + CC(=O)CC(F)(F)F
Broken: F-C in O=C(CF)CC(F)(F)F 103.1, H-H in hydrogen, [H][H] 104.1
Formed: F-H in hydrogen fluoride, F 136.3, C-H in CC(=O)CC(F)(F)F 96.1
ΔH = 207.2 - 232.4 = -25.2 kcal/mol